# Vibrations (calculated, gas phase, harmonic)

## CCc1nc(OC)c(NN)nc1C, C8H14N4O

Harmonic vibrations (cm^-1): 45, 61, 92, 94, 140, 160, 175, 182, 199, 201, 235, 250, 313, 329, 378, 398, 470, 489, 503, 544, 592, 656, 705, 714, 736, 798, 804, 892, 978, 999, 1027, 1056, 1072, 1078, 1092, 1161, 1186, 1192, 1220, 1244, 1274, 1307, 1351, 1360, 1395, 1406, 1422, 1437, 1462, 1488, 1493, 1494, 1499, 1503, 1505, 1511, 1515, 1528, 1618, 1645, 1710, 3037, 3040, 3056, 3058, 3098, 3103, 3115, 3124, 3134, 3147, 3171, 3458, 3541, 3625
Zero-point energy: 6.205 eV
Entropy at 298.15 K (vibrations below 60 cm^-1 counted as 60): 491.4 J/(mol K)
Rotational constants (GHz): 1.010, 0.660, 0.420

## CCc1nc(O[C@@H]2c3n[nH]nc3[C@@H]2/C=N/O)ns1, C9H10N6O2S

Harmonic vibrations (cm^-1): 19, 27, 49, 50, 61, 84, 127, 162, 174, 193, 219, 256, 268, 316, 335, 352, 374, 399, 412, 492, 527, 544, 574, 622, 668, 678, 686, 716, 744, 758, 790, 807, 829, 876, 897, 962, 978, 984, 994, 1044, 1074, 1090, 1112, 1127, 1133, 1139, 1170, 1177, 1193, 1233, 1263, 1297, 1298, 1345, 1367, 1399, 1415, 1424, 1447, 1480, 1489, 1497, 1505, 1510, 1517, 1546, 1564, 1698, 3050, 3056, 3101, 3108, 3120, 3130, 3132, 3143, 3675, 3840
Zero-point energy: 5.574 eV
Entropy at 298.15 K (vibrations below 60 cm^-1 counted as 60): 548.5 J/(mol K)
Rotational constants (GHz): 0.725, 0.218, 0.194

## CCc1nc(O[C@@H]2c3n[nH]nc3[C@@H]2/C=N\O)ns1, C9H10N6O2S

Harmonic vibrations (cm^-1): 19, 29, 37, 54, 54, 90, 127, 160, 176, 199, 211, 254, 266, 320, 352, 354, 395, 406, 478, 516, 524, 573, 619, 630, 666, 686, 693, 721, 744, 758, 784, 807, 837, 882, 903, 912, 936, 981, 993, 1044, 1074, 1092, 1109, 1117, 1130, 1138, 1166, 1174, 1188, 1234, 1268, 1298, 1337, 1347, 1370, 1399, 1406, 1416, 1426, 1479, 1488, 1497, 1505, 1510, 1517, 1546, 1564, 1706, 3050, 3053, 3096, 3107, 3130, 3144, 3152, 3182, 3674, 3846
Zero-point energy: 5.587 eV
Entropy at 298.15 K (vibrations below 60 cm^-1 counted as 60): 545.3 J/(mol K)
Rotational constants (GHz): 0.766, 0.221, 0.198

## CCc1nc(S(C)(=O)=O)c(NC(=O)c2cscn2)nc1C(F)(F)F, C12H11F3N4O3S2

Harmonic vibrations (cm^-1): 20, 21, 27, 43, 49, 54, 79, 81, 108, 117, 148, 167, 183, 198, 202, 212, 223, 228, 250, 292, 304, 318, 339, 346, 394, 420, 468, 479, 483, 500, 515, 523, 555, 567, 598, 619, 626, 646, 682, 725, 737, 756, 761, 777, 783, 793, 805, 824, 851, 853, 895, 900, 959, 975, 980, 984, 1026, 1082, 1091, 1096, 1152, 1173, 1182, 1197, 1220, 1239, 1269, 1278, 1300, 1341, 1350, 1361, 1362, 1373, 1410, 1421, 1451, 1460, 1462, 1478, 1500, 1508, 1516, 1529, 1553, 1602, 1611, 1778, 3048, 3068, 3072, 3123, 3132, 3144, 3171, 3199, 3235, 3270, 3483
Zero-point energy: 6.494 eV
Entropy at 298.15 K (vibrations below 60 cm^-1 counted as 60): 666.6 J/(mol K)
Rotational constants (GHz): 0.295, 0.127, 0.094